## Conformers of CN(C)CC#Cc1ccc([N+](=O)[O-])cc1 (computed, isolated molecules, atoms numbered as in the SMILES, hydrogens last, machine-learned potential, ±0.1 kcal/mol)

| conformer | shape | relative energy (kcal/mol) |
| --- | --- | --- |
| 1 | C1-N2-C4-C5 63°; C9-C10-N11-O12 -180° | 0.00 |
| 2 | C1-N2-C4-C5 -63°; C9-C10-N11-O12 0° | 0.07 |
| 3 | C1-N2-C4-C5 66°; C9-C10-N11-O12 0° | 0.90 |